Distorted molecules, calculated positions (Å), displacements from the relaxed shape (Å), forces (eV/Å, ±0.009) and work on the way back, half of force times distance (eV). Atoms in the order of the SMILES, hydrogens last

**C[S@@](=O)CC(=O)CN**

17
positions, displacements, forces, work
C -0.300 -1.753 1.769 0.181 -0.087 -0.025 -6.986 2.545 4.704 0.802
S 0.912 -1.311 0.792 -0.037 -0.030 0.005 3.833 1.485 0.147 0.093
O 0.521 -1.809 -0.490 -0.105 -0.068 0.101 -0.524 -0.924 -3.117 0.098
C 0.587 0.492 0.846 -0.197 -0.042 0.048 10.964 -0.656 3.592 0.980
C -0.446 0.894 0.104 0.050 -0.061 -0.008 -8.768 4.592 -1.618 0.353
O -1.514 1.245 0.700 -0.004 0.115 -0.053 1.769 -1.044 -0.624 0.047
C -0.600 1.144 -1.424 -0.103 0.028 -0.028 7.835 1.731 2.551 0.415
N 0.729 0.841 -1.985 -0.060 0.010 0.023 1.467 -0.937 -3.743 0.092
H -0.257 -1.226 2.850 0.070 0.049 0.053 0.269 -1.433 -2.284 0.086
H -0.583 -2.773 1.848 -0.046 -0.021 0.030 0.634 -1.074 0.042 0.003
H -1.345 -1.267 1.358 0.032 -0.024 0.010 2.343 -0.941 0.682 -0.052
H 0.878 0.831 2.016 0.102 -0.019 0.177 -1.688 -0.695 -3.258 0.368
H 1.757 0.811 0.243 0.099 -0.091 -0.024 -3.592 -0.645 1.422 0.166
H -1.289 0.549 -1.706 0.038 0.050 0.050 -5.156 -3.645 -2.218 0.245
H -0.682 2.180 -1.631 0.088 0.025 -0.048 -0.990 0.849 0.319 0.041
H 0.898 -0.160 -2.168 -0.042 0.011 -0.151 -0.508 0.138 1.264 0.084
H 0.880 1.074 -3.030 0.080 -0.085 -0.068 -0.901 0.656 2.140 0.137

Sum of the work: 3.955 eV. Energy above the relaxed shape: 4.017 eV

**COc1ccc([C@@H](CO)CC=O)cc1**

28
positions, displacements, forces, work
C -1.522 -3.494 -2.383 0.000 0.000 0.000 -1.023 -3.327 -0.277 0.000
O -1.098 -3.391 -1.038 0.000 0.000 0.000 -0.118 -0.224 -0.169 0.000
C -0.635 -2.181 -0.629 0.000 0.000 0.000 0.013 0.105 -0.057 0.000
C -0.228 -2.104 0.703 0.000 0.000 0.000 -0.005 -0.066 0.025 0.000
C 0.258 -0.914 1.214 0.000 0.000 0.000 0.016 0.038 0.012 0.000
C 0.350 0.233 0.419 0.000 0.000 0.000 -0.005 -0.020 -0.017 0.000
C 0.881 1.529 0.988 0.000 0.000 0.000 0.001 0.024 0.009 0.000
C 2.038 2.072 0.154 0.000 0.000 0.000 0.005 0.017 -0.001 0.000
O 3.100 1.149 0.034 0.000 0.000 0.000 0.006 0.007 0.003 0.000
C -0.214 2.584 1.103 0.000 0.000 0.000 -0.011 0.009 -0.006 0.000
C -1.212 2.309 2.195 0.000 0.000 0.000 0.003 -0.017 0.005 0.000
O -1.080 1.458 3.040 0.000 0.000 0.000 -0.003 0.005 -0.006 0.000
C -0.059 0.138 -0.907 0.000 0.000 0.000 0.001 0.015 -0.002 0.000
C -0.548 -1.054 -1.442 0.000 0.000 0.000 -0.002 -0.020 0.038 0.000
H -2.342 -2.806 -2.593 0.000 0.000 0.000 -0.101 -0.167 0.006 0.000
H -0.699 -3.298 -3.073 0.000 0.000 0.000 -0.050 -0.195 0.004 0.000
H -1.933 -4.720 -2.537 -0.068 -0.205 -0.026 1.281 3.846 0.458 0.444
H -0.303 -2.989 1.320 0.000 0.000 0.000 0.000 0.017 -0.011 0.000
H 0.558 -0.859 2.251 0.000 0.000 0.000 -0.007 -0.006 -0.005 0.000
H 1.261 1.323 1.990 0.000 0.000 0.000 0.006 -0.010 0.005 0.000
H 1.677 2.382 -0.834 0.000 0.000 0.000 0.004 -0.011 0.008 0.000
H 2.458 2.952 0.641 0.000 0.000 0.000 -0.010 -0.008 -0.009 0.000
H 2.731 0.324 -0.294 0.000 0.000 0.000 -0.004 -0.011 -0.006 0.000
H -0.761 2.697 0.163 0.000 0.000 0.000 0.002 0.001 0.004 0.000
H 0.211 3.572 1.319 0.000 0.000 0.000 0.007 0.003 -0.002 0.000
H -2.101 2.964 2.200 0.000 0.000 0.000 -0.002 0.005 -0.002 0.000
H 0.000 1.004 -1.556 0.000 0.000 0.000 -0.001 -0.007 0.006 0.000
H -0.853 -1.085 -2.476 0.000 0.000 0.000 -0.003 -0.002 -0.015 0.000

Sum of the work: 0.444 eV. Energy above the relaxed shape: 0.543 eV

**C=C(C)/C=C/OCCCO**

24
positions, displacements, forces, work
C 2.599 2.215 -1.812 0.020 0.068 -0.026 -1.857 -3.825 2.160 0.177
C 1.300 1.904 -1.722 0.031 0.020 -0.056 0.138 -0.832 1.792 0.056
C 0.284 2.740 -2.325 0.040 -0.016 0.007 -2.167 0.834 -2.155 0.058
C 0.818 0.791 -0.836 0.001 0.054 0.048 4.391 -0.095 -1.259 0.031
C -0.418 0.416 -0.783 0.062 -0.012 -0.056 -5.028 0.407 0.465 0.171
O -1.007 -0.590 -0.085 -0.006 0.020 -0.047 1.187 -0.997 0.208 0.018
C -0.059 -1.520 0.595 0.014 -0.032 0.004 -4.253 4.314 2.971 0.093
C -0.895 -2.483 1.308 -0.023 0.078 0.014 1.735 -4.603 0.442 0.196
C -1.703 -2.032 2.433 -0.015 -0.011 -0.014 -0.926 2.627 2.257 0.023
O -0.784 -1.494 3.465 -0.009 0.045 0.038 2.617 -3.265 -5.039 0.181
H 2.942 2.983 -2.319 0.012 -0.006 0.046 1.448 3.604 -2.476 0.059
H 3.300 1.564 -1.347 -0.022 0.043 -0.038 0.577 -0.281 0.373 0.019
H 0.727 3.537 -2.931 -0.001 -0.023 -0.052 0.013 0.063 0.364 0.010
H -0.440 3.180 -1.615 -0.008 -0.018 -0.016 0.478 -0.164 -0.141 -0.001
H -0.364 2.195 -3.086 0.000 0.013 -0.054 0.715 0.270 0.992 0.025
H 1.629 0.112 -0.457 0.043 -0.019 -0.032 -0.893 0.889 -0.139 0.025
H -1.301 1.023 -1.165 -0.032 0.003 0.005 1.585 -0.586 0.066 0.026
H 0.543 -1.864 -0.081 -0.040 0.058 0.087 3.426 -2.397 -3.806 0.304
H 0.455 -0.890 1.296 -0.079 0.039 -0.009 0.588 0.107 0.403 0.023
H -1.511 -3.055 0.637 0.024 -0.012 0.062 -0.572 0.117 -0.625 0.027
H -0.204 -3.390 1.683 -0.021 -0.073 0.009 -1.044 2.075 -0.487 0.067
H -2.390 -1.171 2.104 -0.051 0.047 0.007 0.817 -1.257 0.430 0.049
H -2.303 -2.806 2.949 0.008 0.011 0.087 0.273 0.166 -0.795 0.033
H -1.258 -1.073 4.067 0.012 0.012 -0.041 -3.249 2.831 4.000 0.085

Sum of the work: 1.755 eV. Energy above the relaxed shape: 1.702 eV

**NC[C@@H]1CC[C@H](B(O)O)C1**

24
positions, displacements, forces, work
N -0.884 1.152 -3.028 0.024 -0.012 0.014 -0.627 0.411 -0.418 0.013
C -0.254 0.169 -2.158 0.003 -0.006 0.031 1.453 0.570 -1.248 0.019
C -0.930 0.116 -0.853 -0.003 0.011 -0.028 -0.987 -0.627 2.427 0.036
C -0.746 1.396 0.002 -0.005 -0.007 0.016 -0.590 0.437 -1.127 0.009
C 0.347 1.060 0.944 -0.010 -0.019 -0.052 0.933 0.197 2.320 0.067
C 0.055 -0.400 1.410 0.013 -0.029 0.015 -0.993 1.304 -0.468 0.029
B 1.164 -1.054 2.264 0.007 0.016 0.007 0.538 -1.082 -0.073 0.007
O 1.619 -0.422 3.374 0.006 0.013 0.000 0.108 0.017 0.212 0.000
O 1.723 -2.286 1.944 0.012 0.000 -0.012 -0.103 0.659 0.458 0.003
C -0.293 -1.017 0.080 0.009 -0.002 0.037 -0.606 0.249 -1.398 0.029
H -1.842 0.869 -3.247 0.005 0.008 0.021 0.419 0.095 0.161 -0.003
H -0.419 1.277 -3.923 -0.004 0.017 -0.003 0.071 -0.202 0.338 0.002
H 0.825 0.479 -2.012 0.041 -0.003 0.041 -1.018 -0.287 -0.106 0.023
H -0.235 -0.808 -2.634 0.002 0.024 -0.008 0.098 -0.430 0.113 0.006
H -2.019 -0.096 -0.961 -0.029 -0.005 0.026 0.688 0.112 -0.213 0.013
H -0.502 2.244 -0.641 0.010 -0.001 0.025 -0.025 -0.039 -0.003 0.000
H -1.664 1.679 0.533 -0.005 0.036 0.009 0.200 -0.303 -0.048 0.006
H 1.341 1.124 0.490 0.002 0.001 -0.025 -0.102 -0.150 -0.211 -0.002
H 0.399 1.730 1.827 0.018 -0.027 -0.020 -0.073 -0.231 -0.511 -0.008
H -0.889 -0.338 1.993 -0.019 0.000 -0.011 0.477 -0.026 -0.020 0.004
H 2.270 -0.942 3.853 -0.016 0.008 0.029 -0.044 0.048 -0.111 0.001
H 1.324 -2.676 1.170 -0.018 -0.006 0.010 -0.070 -0.025 -0.155 0.000
H -0.977 -1.849 0.126 -0.016 0.029 -0.014 -0.153 -0.441 0.156 0.006
H 0.596 -1.347 -0.442 -0.018 0.015 0.005 0.405 -0.257 -0.076 0.006

Sum of the work: 0.266 eV. Energy above the relaxed shape: 0.266 eV